# Bond dissociation enthalpies (calculated, gas phase, 298.15 K, from a machine-learned potential, ±0.5 kcal/mol)

## Nc1ccc(CCCl)cc1

bond: radicals formed | bond dissociation enthalpy (kcal/mol)
- C-H: Nc1[c]cc(CCCl)cc1 + hydrogen atom ([H]) | 113.2
- C-H: Nc1c[c]c(CCCl)cc1 + hydrogen atom ([H]) | 112.5
- C-N: amino radical ([NH2]) + ClCCc1cc[c]cc1 | 104.3
- C-C: Nc1cc[c]cc1 + [CH2]CCl | 103.6
- C-H: Nc1ccc(C[CH]Cl)cc1 + hydrogen atom ([H]) | 98.0
- N-H: [NH]c1ccc(CCCl)cc1 + hydrogen atom ([H]) | 90.8
- C-H: Nc1ccc([CH]CCl)cc1 + hydrogen atom ([H]) | 87.1
- C-Cl: [CH2]Cc1ccc(N)cc1 + chlorine atom ([Cl]) | 85.8
- C-C: [CH2]c1ccc(N)cc1 + [CH2]Cl | 76.1

## C=CCOC(C=C)N(C)C

- C-H: [CH]=CC(OCC=C)N(C)C + hydrogen atom ([H]) | 111.6
- C-H: [CH]=CCOC(C=C)N(C)C + hydrogen atom ([H]) | 111.5
- C-H: C=[C]C(OCC=C)N(C)C + hydrogen atom ([H]) | 109.6
- C-H: C=[C]COC(C=C)N(C)C + hydrogen atom ([H]) | 109.5
- C-C: vinyl radical ([CH]=C) + [CH2]OC(C=C)N(C)C | 96.7
- C-C: C=CCO[CH]N(C)C + vinyl radical ([CH]=C) | 94.9
- C-H: [CH2]N(C)C(C=C)OCC=C + hydrogen atom ([H]) | 94.1
- C-H: C=CCO[C](C=C)N(C)C + hydrogen atom ([H]) | 81.0
- C-N: C=CCOC(C=C)[N]C + methyl radical ([CH3]) | 80.6
- C-H: C=C[CH]OC(C=C)N(C)C + hydrogen atom ([H]) | 79.6
- C-O: allyl radical ([CH2]C=C) + C=CC([O])N(C)C | 70.7
- C-O: C=CC[O] + C=C[CH]N(C)C | 69.9
- C-N: C=C[CH]OCC=C + C[N]C | 65.3

## CSc1cc2cccc(C(C)C)c2[nH]1

- C-H: CSc1[c]c2cccc(C(C)C)c2[nH]1 + hydrogen atom ([H]) | 120.1
- C-H: CSc1cc2[c]ccc(C(C)C)c2[nH]1 + hydrogen atom ([H]) | 113.4
- C-H: CSc1cc2c[c]cc(C(C)C)c2[nH]1 + hydrogen atom ([H]) | 112.8
- C-H: CSc1cc2cc[c]c(C(C)C)c2[nH]1 + hydrogen atom ([H]) | 112.1
- C-C: CSc1cc2ccc[c]c2[nH]1 + isopropyl radical (C[CH]C) | 101.9
- C-H: [CH2]C(C)c1cccc2cc(SC)[nH]c12 + hydrogen atom ([H]) | 100.7
- C-H: [CH2]Sc1cc2cccc(C(C)C)c2[nH]1 + hydrogen atom ([H]) | 95.6
- C-S: C[S] + CC(C)c1cccc2c[c][nH]c12 | 93.5
- N-H: CSC1=Cc2cccc(C(C)C)c2[N]1 + hydrogen atom ([H]) | 89.2
- C-H: CSc1cc2cccc([C](C)C)c2[nH]1 + hydrogen atom ([H]) | 87.1
- C-C: C[CH]c1cccc2cc(SC)[nH]c12 + methyl radical ([CH3]) | 75.5
- C-S: methyl radical ([CH3]) + CC(C)c1cccc2cc([S])[nH]c12 | 58.5